# Calculated tautomers (isolated molecules, 298.15 K, ±2 kJ/mol)

tautomer A: tautomer B, ΔH (A to B) (kJ/mol), ΔG (A to B) (kJ/mol)
- CC(C)CC(=O)Br: CC(C)C=C(O)Br, 83, 79
- Cc1ccc(CC(=O)Br)cc1: Cc1ccc(C=C(O)Br)cc1, 69, 68
- N#CCC(=O)Br: N#CC=C(O)Br, 50, 53
- N#Cc1ccc(CC(=O)Br)cc1: N#Cc1ccc(C=C(O)Br)cc1, 63, 63
- Nc1ccc(CC(=O)Br)cc1: Nc1ccc(C=C(O)Br)cc1, 77, 78